Computed reaction energies (gas phase, 298.15 K, ±0.03 eV):

reaction: reaction enthalpy (eV) | ΔG (eV)
methyl acetate, COC(C)=O + CSCC#N ⇌ COC(=O)CSCC#N + methane, C: -0.068 | 0.073
CSc1c[nH]c2cc(NC(=O)CCl)ccc12 + hydrogen chloride, Cl ⇌ CSc1c[nH]c2cc(NC(C)=O)ccc12 + chlorine, ClCl: 1.176 | 1.119
CC(C)C(O)CC(CCC(=O)O)=NO + water, O ⇌ CC(C)C(O)CC(=O)CCC(=O)O + hydroxylamine, NO: 0.345 | 0.288
FC(F)(F)c1ccc(Cc2ccccc2)c(Cl)n1 + hydrogen chloride, Cl ⇌ FC(F)(F)c1ccc(Cc2ccccc2)cn1 + chlorine, ClCl: 1.345 | 1.316
CC(=O)OC1CCC(OC(C)=O)C(Cl)C1 + hydrogen chloride, Cl ⇌ CC(=O)OC1CCC(OC(C)=O)CC1 + chlorine, ClCl: 1.295 | 1.267
NC(=O)C1C(O)CCC1Cl + hydrogen chloride, Cl ⇌ NC(=O)C1CCCC1O + chlorine, ClCl: 1.408 | 1.359
NCc1cnc(N)cn1 + 2 water, O ⇌ NCc1cnc([N+](=O)[O-])cn1 + 3 hydrogen, [H][H]: 5.112 | 4.966
CN(CO)C(=O)C(Cl)[N+](=O)[O-] + hydrogen chloride, Cl ⇌ CN(CO)C(=O)C[N+](=O)[O-] + chlorine, ClCl: 0.957 | 0.924